## Bonds broken and formed (calculated, isolated molecules, 298.15 K, bond dissociation enthalpies in kcal/mol, machine-learned potential, ±0.6 kcal/mol)

CC1CC(S(C)(=O)=O)CCC1C(C)(C)C + CCl → C + CC1CC(Cl)(S(C)(=O)=O)CCC1C(C)(C)C; broken H-C in CC1CC(S(C)(=O)=O)CCC1C(C)(C)C 96.6, C-Cl in CCl 83.6; formed H-C in C 104.7, C-Cl in CC1CC(Cl)(S(C)(=O)=O)CCC1C(C)(C)C 79.8; ΔH 180.2 - 184.5 = -4.3 kcal/mol